# Isomers of C10H12ClP (calculated, gas phase, 298.15 K, ±2 kJ/mol)

| isomer | relative enthalpy (kJ/mol) |
| --- | --- |
| CP(C)/C=C/c1ccc(Cl)cc1 | 0 |
| CP(C)c1cccc(/C=C/Cl)c1 | 9 |
| C=CC[P@@H]Cc1ccc(Cl)cc1 | 36 |
| Clc1ccc(C[P@@H]C2CC2)cc1 | 62 |